Computed electron affinities of radicals (isolated molecules, 298.15 K, ±0.5 kcal/mol):

radical: anion | electron affinity (kcal/mol)
- C[C](C=O)c1ccco1: C[C-](C=O)c1ccco1 | 42.1
- N#Cc1ccc2c(c1)[N]C=C2C(F)(F)F: N#Cc1ccc2c(C(F)(F)F)c[n-]c2c1 | 86.3